## Conformers, computed (isolated molecules, atoms numbered as in the SMILES, hydrogens last, machine-learned potential, ±0.004 eV)

### O=C[C@H](C[N+](=O)[O-])C1CCC1

conformer: shape, relative energy (eV)
1: O1-C2-C3-C4 1°; C2-C3-C4-N5 171°; C3-C4-N5-O6 121°; C2-C3-C8-C9 -167°, 0.000
2: O1-C2-C3-C4 13°; C2-C3-C4-N5 66°; C3-C4-N5-O6 16°; C2-C3-C8-C9 -66°, 0.016
3: O1-C2-C3-C4 4°; C2-C3-C4-N5 176°; C3-C4-N5-O6 117°; C2-C3-C8-C9 56°, 0.045
4: O1-C2-C3-C4 33°; C2-C3-C4-N5 65°; C3-C4-N5-O6 179°; C2-C3-C8-C9 -47°, 0.054
5: O1-C2-C3-C4 0°; C2-C3-C4-N5 163°; C3-C4-N5-O6 136°; C2-C3-C8-C9 179°, 0.054

### CC(=O)/C=C/C=C/Cl

1: C1-C2-C4-C5 0°; C4-C5-C6-C7 180°, 0.000
2: C1-C2-C4-C5 179°; C4-C5-C6-C7 180°, 0.001
3: C1-C2-C4-C5 -2°; C4-C5-C6-C7 32°, 0.134
4: C1-C2-C4-C5 -179°; C4-C5-C6-C7 -32°, 0.144